# Bond strengths, calculated (gas phase, 298.15 K, machine-learned potential, ±2 kJ/mol)

## c1ccc(CSCc2ccccc2)cc1

bond	radicals formed	bond dissociation enthalpy (kJ/mol)
C-C	phenyl radical, [c]1ccccc1 + [CH2]SCc1ccccc1	408.1
C-S	benzyl radical, [CH2]c1ccccc1 + [S]Cc1ccccc1	271.4
C-H	[c]1ccc(CSCc2ccccc2)cc1 + hydrogen atom, [H]	472.2
C-H	[c]1cccc(CSCc2ccccc2)c1 + hydrogen atom, [H]	470.8
C-H	[c]1ccccc1CSCc1ccccc1 + hydrogen atom, [H]	472.3
C-H	[CH](SCc1ccccc1)c1ccccc1 + hydrogen atom, [H]	363.8

## c1ccc(OCSCc2cccs2)cc1

bond	radicals formed	bond dissociation enthalpy (kJ/mol)
C-O	phenyl radical, [c]1ccccc1 + [O]CSCc1cccs1	417.5
C-O	phenoxy radical, [O]c1ccccc1 + [CH2]SCc1cccs1	253.5
C-S	[CH2]Oc1ccccc1 + [S]Cc1cccs1	311.9
C-S	[S]COc1ccccc1 + [CH2]c1cccs1	254.1
C-C	[CH2]SCOc1ccccc1 + [c]1cccs1	429.8
C-H	[c]1ccc(OCSCc2cccs2)cc1 + hydrogen atom, [H]	475.4
C-H	[c]1cccc(OCSCc2cccs2)c1 + hydrogen atom, [H]	470.7
C-H	[c]1ccccc1OCSCc1cccs1 + hydrogen atom, [H]	468.7
C-H	[CH](Oc1ccccc1)SCc1cccs1 + hydrogen atom, [H]	394.4
C-H	[CH](SCOc1ccccc1)c1cccs1 + hydrogen atom, [H]	355.3
C-H	[c]1ccsc1CSCOc1ccccc1 + hydrogen atom, [H]	484.9
C-H	[c]1csc(CSCOc2ccccc2)c1 + hydrogen atom, [H]	483.0
C-H	[c]1ccc(CSCOc2ccccc2)s1 + hydrogen atom, [H]	491.8

## c1csc(CSCc2ccncc2)c1

bond	radicals formed	bond dissociation enthalpy (kJ/mol)
C-C	[c]1cccs1 + [CH2]SCc1ccncc1	430.6
C-S	[CH2]c1cccs1 + [S]Cc1ccncc1	261.1
C-S	[S]Cc1cccs1 + [CH2]c1ccncc1	277.5
C-C	[CH2]SCc1cccs1 + [c]1ccncc1	407.6
C-H	[c]1csc(CSCc2ccncc2)c1 + hydrogen atom, [H]	482.4
C-H	[c]1ccc(CSCc2ccncc2)s1 + hydrogen atom, [H]	491.8
C-H	[CH](SCc1ccncc1)c1cccs1 + hydrogen atom, [H]	355.5
C-H	[CH](SCc1cccs1)c1ccncc1 + hydrogen atom, [H]	356.3
C-H	[c]1cnccc1CSCc1cccs1 + hydrogen atom, [H]	475.2
C-H	[c]1cc(CSCc2cccs2)ccn1 + hydrogen atom, [H]	449.9
C-H	[c]1ccsc1CSCc1ccncc1 + hydrogen atom, [H]	483.8

## BrCSSCBr

bond	radicals formed	bond dissociation enthalpy (kJ/mol)
C-Br	bromine atom, [Br] + [CH2]SSCBr	265.1
C-S	[CH2]Br + [S]SCBr	244.2
S-S	[S]CBr + [S]CBr	278.9
C-H	Br[CH]SSCBr + hydrogen atom, [H]	394.2

## C#CCCSSCC(F)F

bond	radicals formed	bond dissociation enthalpy (kJ/mol)
C-C	[C]#C + [CH2]CSSCC(F)F	515.7
C-C	C#C[CH2] + [CH2]SSCC(F)F	305.5
C-S	C#CC[CH2] + FC(F)CS[S]	253.2
S-S	C#CCC[S] + FC(F)C[S]	274.7
C-S	C#CCCS[S] + [CH2]C(F)F	249.2
C-C	C#CCCSS[CH2] + F[CH]F	368.7
C-F	C#CCCSSC[CH]F + fluorine atom, [F]	498.8
C-H	[C]#CCCSSCC(F)F + hydrogen atom, [H]	556.6
C-H	C#C[CH]CSSCC(F)F + hydrogen atom, [H]	370.3
C-H	C#CC[CH]SSCC(F)F + hydrogen atom, [H]	396.2
C-H	C#CCCSS[CH]C(F)F + hydrogen atom, [H]	397.5
C-H	C#CCCSSC[C](F)F + hydrogen atom, [H]	424.2

## C#CCCSSCCC#C

bond	radicals formed	bond dissociation enthalpy (kJ/mol)
C-C	[C]#C + C#CCCSSC[CH2]	520.9
C-C	C#C[CH2] + C#CCCSS[CH2]	308.5
C-S	C#CC[CH2] + C#CCCS[S]	254.3
S-S	C#CCC[S] + C#CCC[S]	279.9
C-H	[C]#CCCSSCCC#C + hydrogen atom, [H]	557.6
C-H	C#C[CH]CSSCCC#C + hydrogen atom, [H]	369.6
C-H	C#CC[CH]SSCCC#C + hydrogen atom, [H]	398.0

## C#CCCSSCCC(=O)O

bond	radicals formed	bond dissociation enthalpy (kJ/mol)
C-C	[C]#C + [CH2]CSSCCC(=O)O	520.0
C-C	C#C[CH2] + [CH2]SSCCC(=O)O	308.8
C-S	C#CC[CH2] + O=C(O)CCS[S]	252.6
S-S	C#CCC[S] + O=C(O)CC[S]	280.0
C-S	C#CCCS[S] + [CH2]CC(=O)O	250.8
C-C	C#CCCSS[CH2] + [CH2]C(=O)O	339.6
C-C	C#CCCSSC[CH2] + O=[C]O	386.6
C-O	C#CCCSSCC[C]=O + hydroxyl radical, [OH]	456.5
C-H	[C]#CCCSSCCC(=O)O + hydrogen atom, [H]	558.3
C-H	C#C[CH]CSSCCC(=O)O + hydrogen atom, [H]	372.1
C-H	C#CC[CH]SSCCC(=O)O + hydrogen atom, [H]	402.2
C-H	C#CCCSS[CH]CC(=O)O + hydrogen atom, [H]	392.2
C-H	C#CCCSSC[CH]C(=O)O + hydrogen atom, [H]	396.7
O-H	C#CCCSSCCC([O])=O + hydrogen atom, [H]	458.5

## C#CCCSSCOC(F)(F)F

bond	radicals formed	bond dissociation enthalpy (kJ/mol)
C-C	[C]#C + [CH2]CSSCOC(F)(F)F	518.4
C-C	C#C[CH2] + [CH2]SSCOC(F)(F)F	309.9
C-S	C#CC[CH2] + FC(F)(F)OCS[S]	265.0
S-S	C#CCC[S] + FC(F)(F)OC[S]	278.0
C-S	C#CCCS[S] + [CH2]OC(F)(F)F	243.0
C-O	C#CCCSS[CH2] + [O]C(F)(F)F	380.5
C-O	C#CCCSSC[O] + F[C](F)F	417.7
C-F	C#CCCSSCO[C](F)F + fluorine atom, [F]	531.1
C-H	[C]#CCCSSCOC(F)(F)F + hydrogen atom, [H]	558.4
C-H	C#C[CH]CSSCOC(F)(F)F + hydrogen atom, [H]	372.5
C-H	C#CC[CH]SSCOC(F)(F)F + hydrogen atom, [H]	401.7
C-H	C#CCCSS[CH]OC(F)(F)F + hydrogen atom, [H]	398.5